Computed conformers (isolated molecules, atoms numbered as in the SMILES, hydrogens last, ±0.004 eV):

C#C[C@@H]1C(=O)NC(=O)[C@H]1OC(F)(F)F:

| conformer | shape | relative energy (eV) |
| --- | --- | --- |
| 1 | C7-C9-O10-C11 -116°; C9-O10-C11-F12 -62° | 0.000 |
| 2 | C7-C9-O10-C11 -156°; C9-O10-C11-F12 -62° | 0.002 |
| 3 | C7-C9-O10-C11 46°; C9-O10-C11-F12 -104° | 0.118 |

C[P@@](CCc1ccncn1)[C@@H]1CCCNC1:

| conformer | shape | relative energy (eV) |
| --- | --- | --- |
| 1 | C1-P2-C3-C4 -173°; P2-C3-C4-C5 -70°; C3-C4-C5-C6 120°; C1-P2-C11-C12 77°; P2 on C11 equatorial | 0.000 |
| 2 | C1-P2-C3-C4 -83°; P2-C3-C4-C5 -69°; C3-C4-C5-C6 117°; C1-P2-C11-C12 -175°; P2 on C11 equatorial | 0.021 |
| 3 | C1-P2-C3-C4 -94°; P2-C3-C4-C5 64°; C3-C4-C5-C6 -107°; C1-P2-C11-C12 -179°; P2 on C11 equatorial | 0.033 |
| 4 | C1-P2-C3-C4 -73°; P2-C3-C4-C5 -178°; C3-C4-C5-C6 99°; C1-P2-C11-C12 -171°; P2 on C11 equatorial | 0.038 |
| 5 | C1-P2-C3-C4 169°; P2-C3-C4-C5 176°; C3-C4-C5-C6 113°; C1-P2-C11-C12 73°; P2 on C11 equatorial | 0.039 |

C[P@@](CCc1ccncn1)[C@H]1CCCNC1:

| conformer | shape | relative energy (eV) |
| --- | --- | --- |
| 1 | C1-P2-C3-C4 50°; P2-C3-C4-C5 -179°; C3-C4-C5-C6 -103°; C1-P2-C11-C12 82°; P2 on C11 axial | 0.000 |
| 2 | C1-P2-C3-C4 168°; P2-C3-C4-C5 50°; C3-C4-C5-C6 71°; C1-P2-C11-C12 -43°; P2 on C11 axial | 0.052 |
| 3 | C1-P2-C3-C4 -75°; P2-C3-C4-C5 -177°; C3-C4-C5-C6 1°; C1-P2-C11-C12 161°; P2 on C11 axial | 0.057 |
| 4 | C1-P2-C3-C4 -71°; P2-C3-C4-C5 -175°; C3-C4-C5-C6 163°; C1-P2-C11-C12 -39°; P2 on C11 axial | 0.076 |
| 5 | C1-P2-C3-C4 -81°; P2-C3-C4-C5 72°; C3-C4-C5-C6 65°; C1-P2-C11-C12 -41°; P2 on C11 axial | 0.102 |

CCc1cccc(CCN(C)C)c1:

| conformer | shape | relative energy (eV) |
| --- | --- | --- |
| 1 | C1-C2-C3-C4 -92°; C6-C7-C8-C9 86°; C7-C8-C9-N10 175°; C8-C9-N10-C11 68° | 0.000 |
| 2 | C1-C2-C3-C4 90°; C6-C7-C8-C9 91°; C7-C8-C9-N10 -174°; C8-C9-N10-C11 170° | 0.000 |
| 3 | C1-C2-C3-C4 -86°; C6-C7-C8-C9 -90°; C7-C8-C9-N10 -171°; C8-C9-N10-C11 172° | 0.000 |
| 4 | C1-C2-C3-C4 -93°; C6-C7-C8-C9 -101°; C7-C8-C9-N10 -68°; C8-C9-N10-C11 164° | 0.026 |

CC(C)[SiH2]OCc1cccs1:

| conformer | shape | relative energy (eV) |
| --- | --- | --- |
| 1 | C1-C2-Si4-O5 -179°; C2-Si4-O5-C6 85°; Si4-O5-C6-C7 -58°; O5-C6-C7-C8 105° | 0.000 |
| 2 | C1-C2-Si4-O5 -179°; C2-Si4-O5-C6 167°; Si4-O5-C6-C7 56°; O5-C6-C7-C8 -108° | 0.041 |
| 3 | C1-C2-Si4-O5 49°; C2-Si4-O5-C6 70°; Si4-O5-C6-C7 -91°; O5-C6-C7-C8 -69° | 0.058 |
| 4 | C1-C2-Si4-O5 -48°; C2-Si4-O5-C6 -101°; Si4-O5-C6-C7 76°; O5-C6-C7-C8 65° | 0.063 |
| 5 | C1-C2-Si4-O5 66°; C2-Si4-O5-C6 -151°; Si4-O5-C6-C7 81°; O5-C6-C7-C8 -117° | 0.068 |

C#CCC/C(CC=C)=N\O:

| conformer | shape | relative energy (eV) |
| --- | --- | --- |
| 1 | C2-C3-C4-C5 62°; C3-C4-C5-C6 -104°; C4-C5-C6-C7 -68°; C5-C6-C7-C8 115°; C5-N9-O10-H21 179° | 0.000 |
| 2 | C2-C3-C4-C5 -179°; C3-C4-C5-C6 -103°; C4-C5-C6-C7 63°; C5-C6-C7-C8 -114°; C5-N9-O10-H21 178° | 0.014 |
| 3 | C2-C3-C4-C5 -64°; C3-C4-C5-C6 102°; C4-C5-C6-C7 70°; C5-C6-C7-C8 14°; C5-N9-O10-H21 -179° | 0.023 |
| 4 | C2-C3-C4-C5 -177°; C3-C4-C5-C6 99°; C4-C5-C6-C7 68°; C5-C6-C7-C8 -116°; C5-N9-O10-H21 -179° | 0.024 |
| 5 | C2-C3-C4-C5 -177°; C3-C4-C5-C6 99°; C4-C5-C6-C7 72°; C5-C6-C7-C8 15°; C5-N9-O10-H21 -179° | 0.045 |